**Heats of reaction (calculated, isolated molecules, 298.15 K, ±0.8 kcal/mol)**

| reaction | ΔH (kcal/mol) |
| --- | --- |
| Nc1ccc(CCC(Cl)OC(F)(F)F)cc1 + chlorine (ClCl) = Nc1ccc(CC(Cl)C(Cl)OC(F)(F)F)cc1 + hydrogen chloride (Cl) | -27.3 |
| Nc1ccc(CCC(Cl)OC(F)(F)F)cc1 + chlorine (ClCl) = Nc1ccc(CCC(Cl)OC(F)(F)F)c(Cl)c1 + hydrogen chloride (Cl) | -29.1 |
| O=C(O)CC(Cl)CCC(F)(F)F + water (O) = O=C(O)CC(O)CCC(F)(F)F + hydrogen chloride (Cl) | 5.1 |
| O=C(O)CC(Cl)CCC(F)(F)F + chlorine (ClCl) = O=C(O)CC(Cl)(Cl)CCC(F)(F)F + hydrogen chloride (Cl) | -25.2 |
| O=C(O)CC(Cl)CCc1ccc(Cl)cc1 = O=C(O)C=CCCc1ccc(Cl)cc1 + hydrogen chloride (Cl) | 14.6 |
| O=C(O)CC(Cl)CCc1ccc(Cl)cc1 + chlorine (ClCl) = O=C(O)CC(Cl)CC(Cl)c1ccc(Cl)cc1 + hydrogen chloride (Cl) | -28.9 |